## Conformers (calculated, isolated molecules, atoms numbered as in the SMILES, hydrogens last, ±0.1 kcal/mol)

### O=C(C[C@@]1(Br)CS[C@@]2(NO)CNCC[C@@H]12)c1ccccc1

conformer  shape                                                                                                                                                      relative energy (kcal/mol)
1          O1-C2-C3-C4 -14°; C2-C3-C4-Br5 -61°; S7-C8-N9-O10 -72°; C8-N9-O10-H27 107°; O1-C2-C16-C17 6°                                                               0.00
2          O1-C2-C3-C4 17°; C2-C3-C4-Br5 66°; S7-C8-N9-O10 57°; C8-N9-O10-H27 122°; O1-C2-C16-C17 170°; S7 on C8 axial; N9 on C8 equatorial; C4 on C15 equatorial     0.94
3          O1-C2-C3-C4 55°; C2-C3-C4-Br5 61°; S7-C8-N9-O10 53°; C8-N9-O10-H27 -59°; O1-C2-C16-C17 19°; S7 on C8 axial; N9 on C8 equatorial; C4 on C15 equatorial      1.11
4          O1-C2-C3-C4 -60°; C2-C3-C4-Br5 -58°; S7-C8-N9-O10 58°; C8-N9-O10-H27 123°; O1-C2-C16-C17 165°; S7 on C8 axial; N9 on C8 equatorial; C4 on C15 equatorial   1.72
5          O1-C2-C3-C4 52°; C2-C3-C4-Br5 59°; S7-C8-N9-O10 -179°; C8-N9-O10-H27 117°; O1-C2-C16-C17 -161°; S7 on C8 axial; N9 on C8 equatorial; C4 on C15 equatorial  1.87

### O=C(C[C@@]1(Br)CS[C@]2(NO)CNCC[C@@H]12)c1ccccc1

conformer  shape                                                                                                                                                                                                                     relative energy (kcal/mol)
1          O1-C2-C3-C4 54°; C2-C3-C4-Br5 -168°; S7-C8-N9-O10 -50°; C8-N9-O10-H27 95°; O1-C2-C16-C17 8°; S7 on C8 equatorial; N9 on C8 axial; C4 on C15 equatorial; hydrogen bond N9-H···N12 2.25 Å; hydrogen bond O10-H···O1 2.12 Å  0.00
2          O1-C2-C3-C4 -9°; C2-C3-C4-Br5 -65°; S7-C8-N9-O10 -73°; C8-N9-O10-H27 95°; O1-C2-C16-C17 -172°; S7 on C8 equatorial; N9 on C8 axial; C4 on C15 equatorial                                                                  2.65
3          O1-C2-C3-C4 -10°; C2-C3-C4-Br5 -67°; S7-C8-N9-O10 -59°; C8-N9-O10-H27 49°; O1-C2-C16-C17 -178°; S7 on C8 equatorial; N9 on C8 axial; C4 on C15 equatorial                                                                 2.75
4          O1-C2-C3-C4 -10°; C2-C3-C4-Br5 -65°; S7-C8-N9-O10 65°; C8-N9-O10-H27 -112°; O1-C2-C16-C17 -168°; S7 on C8 equatorial; N9 on C8 axial; C4 on C15 equatorial                                                                3.25
5          O1-C2-C3-C4 -8°; C2-C3-C4-Br5 -66°; S7-C8-N9-O10 -169°; C8-N9-O10-H27 -136°; O1-C2-C16-C17 -178°; S7 on C8 equatorial; N9 on C8 axial; C4 on C15 equatorial; hydrogen bond N12-H···O10 2.21 Å                             4.37

### CC(=O)O/C=C/C=C/C=C/O

conformer  shape                                                                                            relative energy (kcal/mol)
1          C1-C2-O4-C5 -180°; C2-O4-C5-C6 -179°; C5-C6-C7-C8 -179°; C7-C8-C9-C10 -179°; C9-C10-O11-H21 0°   0.00
2          C1-C2-O4-C5 -180°; C2-O4-C5-C6 -180°; C5-C6-C7-C8 180°; C7-C8-C9-C10 -179°; C9-C10-O11-H21 180°  1.01
3          C1-C2-O4-C5 -179°; C2-O4-C5-C6 179°; C5-C6-C7-C8 -32°; C7-C8-C9-C10 179°; C9-C10-O11-H21 0°      3.08
4          C1-C2-O4-C5 -179°; C2-O4-C5-C6 -177°; C5-C6-C7-C8 -179°; C7-C8-C9-C10 33°; C9-C10-O11-H21 3°     3.12
5          C1-C2-O4-C5 180°; C2-O4-C5-C6 -4°; C5-C6-C7-C8 -180°; C7-C8-C9-C10 180°; C9-C10-O11-H21 0°       3.36

### CC(=O)O/C=C/C=C/C=C\O

conformer  shape                                                                                            relative energy (kcal/mol)
1          C1-C2-O4-C5 -180°; C2-O4-C5-C6 180°; C5-C6-C7-C8 180°; C7-C8-C9-C10 -180°; C9-C10-O11-H21 0°     0.00
2          C1-C2-O4-C5 -179°; C2-O4-C5-C6 179°; C5-C6-C7-C8 -180°; C7-C8-C9-C10 -180°; C9-C10-O11-H21 180°  0.25
3          C1-C2-O4-C5 -179°; C2-O4-C5-C6 -179°; C5-C6-C7-C8 -178°; C7-C8-C9-C10 39°; C9-C10-O11-H21 6°     1.37
4          C1-C2-O4-C5 178°; C2-O4-C5-C6 177°; C5-C6-C7-C8 31°; C7-C8-C9-C10 180°; C9-C10-O11-H21 0°        3.04
5          C1-C2-O4-C5 -180°; C2-O4-C5-C6 2°; C5-C6-C7-C8 180°; C7-C8-C9-C10 179°; C9-C10-O11-H21 -1°       3.20